Calculated proton affinities (isolated molecules, 298.15 K, ±0.5 kcal/mol)

CC(=O)Oc1ccc(Br)s1:

ion formed: atom; proton affinity (kcal/mol)
- CC(=[OH+])Oc1ccc(Br)s1: O; 194.0

CC(=O)Oc1ccc(C(=O)O)s1:

- CC(=O)Oc1ccc(C(O)=[OH+])s1: O; 202.2